Calculated proton affinities (isolated molecules, 298.15 K, ±0.03 eV)

**CC(C)(C)c1ccc(C(=O)O)c(O)c1**

ion formed	atom	proton affinity (eV)
CC(C)(C)c1ccc(C(O)=[OH+])c(O)c1	O	8.947
CC(C)(C)c1ccc(C(=O)[OH2+])c(O)c1	O	7.954

**CC(C)(C)c1ccc(CN)cc1C(C)(C)C**

ion formed	atom	proton affinity (eV)
CC(C)(C)c1ccc(C[NH3+])cc1C(C)(C)C	N	9.755

**CC(C)(C)c1ccc(CN)cc1N**

ion formed	atom	proton affinity (eV)
CC(C)(C)c1ccc(C[NH3+])cc1N	N	9.786
CC(C)(C)c1ccc(CN)cc1[NH3+]	N	9.528